Relaxed molecules, calculated positions (pm). Atoms in the order of the SMILES, hydrogens last

NC[C@H]1C(=O)NC(=O)[C@@H]1C=O:

atom	x (pm)	y (pm)	z (pm)
N1	164.1	70.9	133.9
C2	49.7	-13.8	166.7
C3	-48.3	-15.0	50.3
C4	-97.5	125.2	18.4
O5	-132.1	210.2	96.4
N6	-95.3	140.1	-119.5
C7	-37.2	34.6	-187.2
O8	-25.6	25.4	-306.7
C9	9.3	-64.6	-81.6
C10	-26.8	-206.2	-119.4
O11	-78.8	-283.4	-42.7
H12	242.6	49.9	193.8
H13	140.7	168.2	149.6
H14	-3.6	17.9	256.7
H15	84.8	-115.6	182.7
H16	-135.4	-75.0	77.2
H17	-127.6	223.4	-166.0
H18	118.6	-57.0	-80.3
H19	-1.9	-235.1	-222.5

N#CC/C=C/C=C/C=C/c1ccco1:

atom	x (pm)	y (pm)	z (pm)
N1	84.9	-364.3	-470.0
C2	7.7	-397.9	-390.9
C3	-89.7	-438.5	-289.7
C4	-102.7	-340.2	-176.8
C5	-34.5	-225.5	-165.9
C6	-50.2	-133.8	-55.2
C7	18.7	-18.2	-44.7
C8	3.8	73.9	65.0
C9	73.5	189.0	74.3
C10	61.7	283.5	181.8
C11	124.0	402.7	205.6
C12	71.7	452.1	328.8
C13	-18.2	359.8	370.8
O14	-25.9	256.4	282.9
H15	-186.0	-452.5	-339.2
H16	-60.2	-536.4	-251.6
H17	-174.2	-367.8	-100.1
H18	37.0	-198.3	-242.9
H19	-121.3	-160.3	22.4
H20	89.6	7.8	-122.7
H21	-66.9	48.5	143.1
H22	144.4	215.4	-3.2
H23	197.9	448.6	142.3
H24	97.2	543.6	379.3
H25	-82.2	352.9	456.9